Electron affinities of radicals, computed (gas phase, 298.15 K, machine-learned potential, ±2 kJ/mol)

radical                 anion                    electron affinity (kJ/mol)
O=C1[C](F)CCC1c1ccccc1  O=C1[C-](F)CCC1c1ccccc1  185.9
O=C1[C](c2ccccc2)CCC1F  O=C1[C-](c2ccccc2)CCC1F  220.8